**Enthalpies of isomers, calculated (isolated molecules, 298.15 K, ±0.4 kcal/mol)**

**C8H10O3**

{"isomer": "C#CC/C(O)=C/C(=O)COC", "enthalpy_above_the_lowest_of_these_kcal_per_mol": 41.9}
{"isomer": "C=CCC(=O)/C=C(\\O)[C@H]1CO1", "enthalpy_above_the_lowest_of_these_kcal_per_mol": 31.1}
{"isomer": "C#CCCC(=O)/C=C(\\O)CO", "enthalpy_above_the_lowest_of_these_kcal_per_mol": 30.9}
{"isomer": "C#CCCC(=O)/C=C(\\O)OC", "enthalpy_above_the_lowest_of_these_kcal_per_mol": 28.5}
{"isomer": "CC#CCC(=O)/C=C(\\O)CO", "enthalpy_above_the_lowest_of_these_kcal_per_mol": 28.1}
{"isomer": "CC#CCC(=O)/C=C(\\O)OC", "enthalpy_above_the_lowest_of_these_kcal_per_mol": 26.7}
{"isomer": "CC#C/C(O)=C/C(=O)CCO", "enthalpy_above_the_lowest_of_these_kcal_per_mol": 26.0}
{"isomer": "C#CCCC(=O)CC(=O)OC", "enthalpy_above_the_lowest_of_these_kcal_per_mol": 22.9}
{"isomer": "O=CCC(=O)/C=C(\\O)C1CC1", "enthalpy_above_the_lowest_of_these_kcal_per_mol": 11.1}
{"isomer": "CC(=O)C/C=C/C(=O)CC=O", "enthalpy_above_the_lowest_of_these_kcal_per_mol": 7.0}
{"isomer": "CC(=O)CC(=O)/C=C/CC=O", "enthalpy_above_the_lowest_of_these_kcal_per_mol": 6.3}
{"isomer": "C=CCC(=O)/C=C/CC(=O)O", "enthalpy_above_the_lowest_of_these_kcal_per_mol": 0.0}

**C12H25BrN4O3**

{"isomer": "CC[C@H]1CCCN[C@H](OCC(N)=O)[C@@H]1[C@H](NN)[C@H](O)Br", "enthalpy_above_the_lowest_of_these_kcal_per_mol": 4.6}
{"isomer": "CC[C@H]1CCCN[C@H](OCC(N)=O)[C@H]1[C@H](NN)[C@H](O)Br", "enthalpy_above_the_lowest_of_these_kcal_per_mol": 0.5}
{"isomer": "CC[C@H]1CCCN[C@H](OCC(N)=O)[C@@H]1[C@@H](NN)[C@@H](O)Br", "enthalpy_above_the_lowest_of_these_kcal_per_mol": 0.3}
{"isomer": "CC[C@H]1CCCN[C@H](OCC(N)=O)[C@@H]1[C@H](NN)[C@@H](O)Br", "enthalpy_above_the_lowest_of_these_kcal_per_mol": 0.0}